Relaxed molecules: calculated positions (Å); atoms in the order of the SMILES, hydrogens last

**CC(C)/C=C\CBr**

Bonds of each atom but hydrogen, with their lengths:
C1: C2 1.529, H8 1.092, H9 1.089, H10 1.089
C2: C1 1.529, C3 1.527, C4 1.499, H11 1.091
C3: C2 1.527, H12 1.089, H13 1.088, H14 1.092
C4: C2 1.499, C5 1.337, H15 1.087
C5: C4 1.337, C6 1.483, H16 1.083
C6: C5 1.483, Br7 1.966, H17 1.082, H18 1.084
Br7: C6 1.966

| atom | x (Å) | y (Å) | z (Å) |
| --- | --- | --- | --- |
| C1 | -1.323 | 0.415 | 1.417 |
| C2 | 0.002 | 0.113 | 0.716 |
| C3 | 1.000 | -0.500 | 1.696 |
| C4 | -0.240 | -0.822 | -0.430 |
| C5 | 0.010 | -0.610 | -1.726 |
| C6 | 0.627 | 0.615 | -2.291 |
| Br7 | -0.740 | 1.766 | -3.111 |
| H8 | -1.766 | -0.504 | 1.806 |
| H9 | -1.166 | 1.093 | 2.255 |
| H10 | -2.035 | 0.871 | 0.731 |
| H11 | 0.410 | 1.054 | 0.345 |
| H12 | 1.163 | 0.163 | 2.545 |
| H13 | 1.959 | -0.691 | 1.218 |
| H14 | 0.620 | -1.449 | 2.080 |
| H15 | -0.687 | -1.774 | -0.155 |
| H16 | -0.261 | -1.375 | -2.443 |
| H17 | 1.114 | 1.238 | -1.552 |
| H18 | 1.314 | 0.395 | -3.100 |

**FC(F)[SiH2]Cc1ccco1**

Bonds of each atom but hydrogen, with their lengths:
F1: C2 1.374
C2: F1 1.374, F3 1.370, Si4 1.909, H11 1.090
F3: C2 1.370
Si4: C2 1.909, C5 1.877, H12 1.473, H13 1.474
C5: Si4 1.877, C6 1.483, H14 1.093, H15 1.091
C6: C5 1.483, C7 1.357, O10 1.366
C7: C6 1.357, C8 1.434, H16 1.076
C8: C7 1.434, C9 1.351, H17 1.075
C9: C8 1.351, O10 1.365, H18 1.074
O10: C6 1.366, C9 1.365

| atom | x (Å) | y (Å) | z (Å) |
| --- | --- | --- | --- |
| F1 | 1.095 | -2.100 | 2.031 |
| C2 | 1.246 | -2.131 | 0.666 |
| F3 | 1.781 | -3.353 | 0.352 |
| Si4 | -0.465 | -1.939 | -0.159 |
| C5 | -1.279 | -0.367 | 0.464 |
| C6 | -0.605 | 0.866 | -0.009 |
| C7 | -1.016 | 1.960 | -0.698 |
| C8 | 0.136 | 2.800 | -0.856 |
| C9 | 1.158 | 2.152 | -0.255 |
| O10 | 0.730 | 0.964 | 0.264 |
| H11 | 1.985 | -1.373 | 0.408 |
| H12 | -1.256 | -3.121 | 0.226 |
| H13 | -0.267 | -1.886 | -1.619 |
| H14 | -1.294 | -0.403 | 1.556 |
| H15 | -2.317 | -0.350 | 0.129 |
| H16 | -2.017 | 2.149 | -1.045 |
| H17 | 0.188 | 3.755 | -1.346 |
| H18 | 2.197 | 2.380 | -0.109 |